Calculated acidities (isolated molecules, 298.15 K, ±2 kJ/mol)

O=C(OO)c1ccc(S)cc1

{"ion_formed": "O=C(OO)c1ccc([S-])cc1", "atom": "S", "deprotonation_enthalpy_kj_per_mol": 1361}
{"ion_formed": "O=C(O[O-])c1ccc(S)cc1", "atom": "O", "deprotonation_enthalpy_kj_per_mol": 1481}

COC1CCC(=O)C(Cl)C1

{"ion_formed": "COC1CCC(=O)[C-](Cl)C1", "atom": "C", "deprotonation_enthalpy_kj_per_mol": 1486}
{"ion_formed": "COC1C[CH-]C(=O)C(Cl)C1", "atom": "C", "deprotonation_enthalpy_kj_per_mol": 1500}

CC(C)(C)C1CCC(OC(F)(F)F)CC1C(N)=O

{"ion_formed": "CC(C)(C)C1CCC(OC(F)(F)F)CC1C([NH-])=O", "atom": "N", "deprotonation_enthalpy_kj_per_mol": 1454}
{"ion_formed": "CC(C)(C)C1CCC(OC(F)(F)F)C[C-]1C(N)=O", "atom": "C", "deprotonation_enthalpy_kj_per_mol": 1523}

COC(=O)C1CCN(c2ccccc2)CC1

{"ion_formed": "COC(=O)[C-]1CCN(c2ccccc2)CC1", "atom": "C", "deprotonation_enthalpy_kj_per_mol": 1532}